Electron affinities of radicals (computed, isolated molecules, 298.15 K, ±0.5 kcal/mol):

| radical | anion | electron affinity (kcal/mol) |
| --- | --- | --- |
| [CH2]C(=O)N=CCO | [CH2-]C(=O)N=CCO | 53.8 |
| [CH2]C(=O)N=CCl | [CH2-]C(=O)N=CCl | 56.0 |
| [CH2]C(=O)N=CN(C)C | [CH2-]C(=O)N=CN(C)C | 38.7 |
| [CH2]C(=O)N=COC(C)=O | [CH2-]C(=O)N=COC(C)=O | 52.4 |
| [CH2]C(=O)OC=NC(C)=O | [CH2-]C(=O)OC=NC(C)=O | 63.7 |